# Proton affinities, computed (gas phase, 298.15 K, from a machine-learned potential, ±0.4 kcal/mol)

## C=CC(=C)CO

ion formed: atom; proton affinity (kcal/mol)
C=CC(=C)C[OH2+]: O; 189.6

## C=CC(=C)N

C=CC(=C)[NH3+]: N; 208.9

## C=CC(=C)NC(C)=O

C=CC(=C)NC(C)=[OH+]: O; 212.7

## C=CC(=C)P(C)C

C=CC(=C)[PH+](C)C: P; 228.0